Effects of one substituent (calculated, gas phase, 298.15 K, ±2 kJ/mol)

Bond dissociation enthalpy:

| substituent | molecule | product | bond dissociation enthalpy (kJ/mol) |
| --- | --- | --- | --- |
| bromo | O=Cc1cccc(NCBr)c1 | O=Cc1cc[c]c(NCBr)c1 + [H] | 472.7 |
| fluoro | O=Cc1cccc(NCF)c1 | O=Cc1cc[c]c(NCF)c1 + [H] | 472.6 |
| acetamido | CC(=O)NCNc1cccc(C=O)c1 | CC(=O)NCNc1[c]ccc(C=O)c1 + [H] | 472.5 |
| methoxy | COCNc1cccc(C=O)c1 | COCNc1[c]ccc(C=O)c1 + [H] | 473.8 |
| methoxycarbonyl | COC(=O)CNc1cccc(C=O)c1 | COC(=O)CNc1[c]ccc(C=O)c1 + [H] | 471.9 |

| substituent | molecule | product | bond dissociation enthalpy (kJ/mol) |
| --- | --- | --- | --- |
| aminomethyl | NCc1cccc(S)n1 | NCc1[c]ccc(S)n1 + [H] | 475.4 |
| acetyl | CC(=O)c1cccc(S)n1 | CC(=O)c1[c]ccc(S)n1 + [H] | 484.9 |
| ethynyl | C#Cc1cccc(S)n1 | C#Cc1[c]ccc(S)n1 + [H] | 480.4 |
| nitro | O=[N+]([O-])c1cccc(S)n1 | O=[N+]([O-])c1[c]ccc(S)n1 + [H] | 486.2 |
| trifluoromethyl | FC(F)(F)c1cccc(S)n1 | FC(F)(F)c1[c]ccc(S)n1 + [H] | 482.8 |

Proton affinity:

| substituent | molecule | product | proton affinity (kJ/mol) |
| --- | --- | --- | --- |
| cyclopropyl | C#Cc1cccc(S(=O)(=O)NCC2CC2)c1 | C#Cc1cccc(S(=O)(=[OH+])NCC2CC2)c1 | 836.3 |
| formyl | C#Cc1cccc(S(=O)(=O)NCC=O)c1 | C#Cc1cccc(S(=O)(=[OH+])NCC=O)c1 | 844.7 |
| fluoro | C#Cc1cccc(S(=O)(=O)NCF)c1 | C#Cc1cccc(S(=O)(=[OH+])NCF)c1 | 802.8 |
| methylthio | C#Cc1cccc(S(=O)(=O)NCSC)c1 | C#Cc1cccc(S(=O)(=[OH+])NCSC)c1 | 821.7 |
| bromo | C#Cc1cccc(S(=O)(=O)NCBr)c1 | C#Cc1cccc(S(=O)(=[OH+])NCBr)c1 | 798.3 |